## Calculated addition of methanol to the carbonyl group with CO by substituent (isolated molecules, 298.15 K, machine-learned potential, ±0.03 eV)

substituent	molecule	product	reaction enthalpy (eV)
trifluoromethyl	O=C(COc1ccccc1)C(F)(F)F	COC(O)(COc1ccccc1)C(F)(F)F	-0.700
H	O=CCOc1ccccc1	COC(O)COc1ccccc1	-0.604
fluoromethyl	O=C(CF)COc1ccccc1	COC(O)(CF)COc1ccccc1	-0.568
phenyl	O=C(COc1ccccc1)c1ccccc1	COC(O)(COc1ccccc1)c1ccccc1	-0.448
vinyl	C=CC(=O)COc1ccccc1	C=CC(O)(COc1ccccc1)OC	-0.404